Computed bonds broken and formed (gas phase, 298.15 K, bond dissociation enthalpies in kcal/mol, from a machine-learned potential, ±0.4 kcal/mol):

C=CC=N[N+](=O)[O-] + F (hydrogen fluoride) -> O=[N+]([O-])N=CC=CF + [H][H] (hydrogen)
Broken: C-H in C=CC=N[N+](=O)[O-] 112.4, F-H in F (hydrogen fluoride) 136.3
Formed: C-F in O=[N+]([O-])N=CC=CF 124.5, H-H in [H][H] (hydrogen) 104.1
ΔH = 248.7 - 228.6 = 20.1 kcal/mol

C=CC=N[SiH3] + Br (hydrogen bromide) -> C=CBr + C=N[SiH3]
Broken: C-C in C=CC=N[SiH3] 99.4, Br-H in Br (hydrogen bromide) 87.2
Formed: C-Br in C=CBr 79.8, C-H in C=N[SiH3] 91.4
ΔH = 186.6 - 171.2 = 15.4 kcal/mol